Computed conformers (isolated molecules, atoms numbered as in the SMILES, hydrogens last, ±0.1 kcal/mol):

Sc1ccccc1/C=N/[C@H]1CC[C@@H]2CCCC[C@@H]2C1

conformer,shape,energy above the lowest (kcal/mol)
1,H20-S1-C2-C3 179°; C6-C7-C8-N9 -179°; C8-N9-C10-C11 122°; N9 on C10 equatorial; C14 on C13 equatorial; C17 on C18 axial; C12 on C13 axial; C19 on C18 equatorial,0.00
2,H20-S1-C2-C3 2°; C6-C7-C8-N9 12°; C8-N9-C10-C11 129°; N9 on C10 equatorial; C14 on C13 equatorial; C17 on C18 axial; C12 on C13 axial; C19 on C18 equatorial,2.59
3,H20-S1-C2-C3 180°; C6-C7-C8-N9 -180°; C8-N9-C10-C11 -62°; N9 on C10 equatorial; C14 on C13 equatorial; C17 on C18 axial; C12 on C13 axial; C19 on C18 equatorial,3.05
4,H20-S1-C2-C3 -2°; C6-C7-C8-N9 -3°; C8-N9-C10-C11 -3°; N9 on C10 equatorial; C14 on C13 equatorial; C17 on C18 axial; C12 on C13 axial; C19 on C18 equatorial,4.38
5,H20-S1-C2-C3 -178°; C6-C7-C8-N9 177°; C8-N9-C10-C11 115°,5.71

Sc1ccccc1Cc1cnn[nH]1

conformer,shape,energy above the lowest (kcal/mol)
1,H14-S1-C2-C3 9°; C6-C7-C8-C9 -89°; C7-C8-C9-C10 114°,0.00
2,H14-S1-C2-C3 142°; C6-C7-C8-C9 -105°; C7-C8-C9-C10 -148°,0.21
3,H14-S1-C2-C3 10°; C6-C7-C8-C9 108°; C7-C8-C9-C10 154°,0.71

Sc1cccn1Cc1cccc2c1ncc1ccccc12

conformer,shape,energy above the lowest (kcal/mol)
1,H22-S1-C2-C3 -110°; C5-N6-C7-C8 90°; N6-C7-C8-C9 -4°,0.00
2,H22-S1-C2-C3 -97°; C5-N6-C7-C8 -87°; N6-C7-C8-C9 -2°,0.65
3,H22-S1-C2-C3 104°; C5-N6-C7-C8 -98°; N6-C7-C8-C9 -104°,1.55
4,H22-S1-C2-C3 -92°; C5-N6-C7-C8 -84°; N6-C7-C8-C9 -92°,1.59

Sc1ccnc(NC[C@H]2CCCN2)c1

conformer,shape,energy above the lowest (kcal/mol)
1,H15-S1-C2-C3 -178°; N5-C6-N7-C8 -19°; C6-N7-C8-C9 -74°; N7-C8-C9-C10 -169°,0.00
2,H15-S1-C2-C3 179°; N5-C6-N7-C8 15°; C6-N7-C8-C9 -175°; N7-C8-C9-C10 -168°,0.21
3,H15-S1-C2-C3 -180°; N5-C6-N7-C8 8°; C6-N7-C8-C9 -87°; N7-C8-C9-C10 -177°,0.82
4,H15-S1-C2-C3 -1°; N5-C6-N7-C8 -164°; C6-N7-C8-C9 177°; N7-C8-C9-C10 -179°,0.85
5,H15-S1-C2-C3 178°; N5-C6-N7-C8 12°; C6-N7-C8-C9 -97°; N7-C8-C9-C10 -59°; hydrogen bond N13-H···N5 2.21 Å,1.08

Sc1ccnn1CNc1ccncn1

conformer,shape,energy above the lowest (kcal/mol)
1,H15-S1-C2-C3 132°; N5-N6-C7-N8 -64°; N6-C7-N8-C9 -74°; C7-N8-C9-C10 167°,0.00
2,H15-S1-C2-C3 131°; N5-N6-C7-N8 -64°; N6-C7-N8-C9 -73°; C7-N8-C9-C10 164°,0.00
3,H15-S1-C2-C3 -57°; N5-N6-C7-N8 -64°; N6-C7-N8-C9 -67°; C7-N8-C9-C10 166°,1.85
4,H15-S1-C2-C3 -98°; N5-N6-C7-N8 116°; N6-C7-N8-C9 -61°; C7-N8-C9-C10 -15°,2.20

Sc1cn[nH]c1

conformer,shape,energy above the lowest (kcal/mol)
1,H7-S1-C2-C3 -86°,0.00
2,H7-S1-C2-C3 -180°,2.11